Bond strengths of O=C(C=CC1CC1)COc1ccccc1 (calculated, isolated molecules, 298.15 K, ±3 kJ/mol)

| bond | radicals formed | bond dissociation enthalpy (kJ/mol) |
| --- | --- | --- |
| C-C | O=[C]COc1ccccc1 + [CH]=CC1CC1 | 414.4 |
| C-C | [CH]=CC(=O)COc1ccccc1 + [CH]1CC1 | 473.2 |
| C-C | O=[C]C=CC1CC1 + [CH2]Oc1ccccc1 | 337.6 |
| C-O | [CH2]C(=O)C=CC1CC1 + [O]c1ccccc1 | 253.2 |
| C-O | [O]CC(=O)C=CC1CC1 + [c]1ccccc1 | 422.5 |
| C-H | O=C([C]=CC1CC1)COc1ccccc1 + [H] | 452.6 |
| C-H | O=C(C=[C]C1CC1)COc1ccccc1 + [H] | 450.9 |
| C-H | O=C(C=C[C]1CC1)COc1ccccc1 + [H] | 388.4 |
| C-H | O=C(C=CC1[CH]C1)COc1ccccc1 + [H] | 456.9 |
| C-H | O=C([CH]Oc1ccccc1)C=CC1CC1 + [H] | 359.1 |
| C-H | O=C(C=CC1CC1)COc1[c]cccc1 + [H] | 473.2 |
| C-H | O=C(C=CC1CC1)COc1c[c]ccc1 + [H] | 471.2 |
| C-H | O=C(C=CC1CC1)COc1cc[c]cc1 + [H] | 475.7 |